Computed positions (Å), relaxed positions (Å), forces (eV/Å, ±0.009) and work on the way back, half of force times distance (eV), distorted molecules. Atoms in the order of the SMILES, hydrogens last

CC(=O)O/N=C/c1ccncc1:

atom x y z x0 y0 z0 Fx Fy Fz work
C1 4.192 0.544 -1.429 4.209 0.518 -1.409 0.525 -1.101 -2.622 -0.007
C2 2.777 0.951 -1.404 2.766 0.919 -1.367 0.924 -3.006 2.240 0.084
O3 2.262 1.840 -1.936 2.257 1.831 -1.941 -1.462 1.690 -0.963 -0.002
O4 2.130 -0.027 -0.509 2.094 0.045 -0.539 0.499 2.069 -1.572 0.089
N5 0.803 0.379 -0.387 0.727 0.349 -0.438 -1.774 -2.728 2.134 0.054
C6 0.200 -0.532 0.370 0.166 -0.498 0.336 -2.214 3.861 -1.953 0.136
C7 -1.375 -0.353 0.648 -1.270 -0.389 0.602 9.426 -3.209 0.397 0.543
C8 -1.880 -1.240 1.508 -1.886 -1.310 1.443 -1.497 -3.727 2.272 0.061
C9 -3.234 -1.206 1.734 -3.250 -1.191 1.684 -0.025 1.234 -1.042 0.036
N10 -4.007 -0.236 1.134 -4.015 -0.237 1.152 -1.084 -2.704 2.582 0.029
C11 -3.421 0.575 0.367 -3.410 0.643 0.345 1.576 3.119 -3.108 0.149
C12 -2.017 0.537 0.026 -2.058 0.615 0.038 -4.794 5.766 -3.088 0.305
H13 4.259 -0.516 -1.856 4.299 -0.490 -1.809 0.006 1.482 0.681 0.035
H14 4.762 1.236 -2.063 4.749 1.219 -2.036 -0.249 -0.329 0.104 0.006
H15 4.605 0.563 -0.472 4.623 0.515 -0.404 0.554 -0.180 1.596 0.064
H16 0.750 -1.334 0.752 0.732 -1.300 0.802 0.600 -1.287 0.669 -0.011
H17 -1.294 -2.127 1.876 -1.319 -2.107 1.903 -0.499 1.301 -0.192 0.017
H18 -3.737 -1.932 2.314 -3.751 -1.896 2.335 -0.451 -0.473 0.568 0.001
H19 -4.036 1.364 -0.121 -4.044 1.410 -0.077 0.367 -0.617 0.413 -0.007
H20 -1.589 1.304 -0.678 -1.619 1.350 -0.620 -0.428 -1.161 0.888 0.005

Sum of the work: 1.588 eV. Energy above the relaxed shape: 1.591 eV

CO[P@](=O)(O)OCS:

atom x y z x0 y0 z0 Fx Fy Fz work
C1 -0.817 -0.237 2.103 -0.817 -0.237 2.103 -0.024 -0.007 -0.002 0.000
O2 -1.555 0.062 0.905 -1.555 0.062 0.905 0.016 -0.014 0.009 0.000
P3 -0.736 0.495 -0.356 -0.736 0.495 -0.356 -0.021 0.050 0.008 0.000
O4 0.169 1.631 -0.207 0.169 1.631 -0.207 -0.039 -0.010 -0.001 0.000
O5 -1.872 0.684 -1.432 -1.872 0.684 -1.432 -0.025 0.034 -0.022 0.000
O6 -0.037 -0.851 -0.793 -0.037 -0.851 -0.793 -0.035 -0.094 -0.071 0.000
C7 1.239 -0.780 -1.441 1.239 -0.780 -1.441 -0.006 0.839 0.380 0.000
S8 2.590 -0.493 -0.261 2.617 -0.647 -0.296 1.356 -6.950 -1.532 0.580
H9 -0.141 -1.070 1.924 -0.141 -1.070 1.924 0.006 0.001 0.001 0.000
H10 -0.256 0.638 2.421 -0.256 0.638 2.421 0.006 0.008 -0.001 0.000
H11 -1.553 -0.505 2.852 -1.553 -0.505 2.852 0.002 0.003 -0.005 0.000
H12 -2.064 1.616 -1.571 -2.064 1.616 -1.571 0.012 -0.038 0.006 0.000
H13 1.357 -1.720 -1.969 1.357 -1.720 -1.969 0.305 -0.005 0.252 0.000
H14 1.257 0.048 -2.142 1.257 0.048 -2.142 -0.121 -0.040 -0.143 0.000
H15 2.390 0.638 0.004 2.390 0.638 0.004 -1.431 6.220 1.119 0.000

Sum of the work: 0.580 eV. Energy above the relaxed shape: 0.510 eV

NC(=O)[C@H]1CC[C@H](B(O)O)C1=O:

atom x y z x0 y0 z0 Fx Fy Fz work
N1 -1.970 -0.999 2.400 -1.970 -0.999 2.400 -8.674 -2.837 -2.196 0.000
C2 -0.914 -0.501 2.160 -0.690 -0.555 2.442 13.587 -0.383 11.845 3.202
O3 0.059 -0.735 3.382 0.059 -0.735 3.382 -3.750 1.067 -5.118 0.000
C4 -0.258 0.265 1.232 -0.258 0.265 1.232 -0.469 1.937 -3.929 0.000
C5 1.239 0.545 1.153 1.239 0.545 1.153 0.231 -0.393 0.548 0.000
C6 1.482 0.836 -0.331 1.482 0.836 -0.331 -0.226 0.022 -0.015 0.000
C7 0.567 -0.153 -1.063 0.567 -0.153 -1.063 0.011 -0.106 0.027 0.000
B8 0.145 0.155 -2.560 0.145 0.155 -2.560 0.001 -0.004 -0.035 0.000
O9 -1.047 -0.245 -3.066 -1.047 -0.245 -3.066 -0.022 -0.009 0.032 0.000
O10 1.030 0.828 -3.341 1.030 0.828 -3.341 -0.023 -0.006 0.017 0.000
C11 -0.599 -0.339 -0.125 -0.599 -0.339 -0.125 0.385 0.649 -1.244 0.000
O12 -1.659 -0.866 -0.415 -1.659 -0.866 -0.415 -0.079 -0.078 0.294 0.000
H13 -2.429 -1.055 1.506 -2.429 -1.055 1.506 -1.760 -0.491 -0.140 0.000
H14 -2.250 -1.630 3.131 -2.250 -1.630 3.131 0.793 0.270 0.327 0.000
H15 -0.820 1.206 1.272 -0.820 1.206 1.272 0.130 0.397 -0.435 0.000
H16 1.545 1.355 1.810 1.545 1.355 1.810 -0.096 -0.066 0.014 0.000
H17 1.780 -0.349 1.464 1.780 -0.349 1.464 -0.065 0.039 0.044 0.000
H18 2.525 0.729 -0.618 2.525 0.729 -0.618 -0.019 -0.018 0.061 0.000
H19 1.185 1.859 -0.571 1.185 1.859 -0.571 -0.002 0.014 -0.029 0.000
H20 1.055 -1.139 -1.083 1.055 -1.139 -1.083 0.028 -0.008 -0.017 0.000
H21 -1.583 -0.669 -2.382 -1.583 -0.669 -2.382 0.011 0.005 -0.056 0.000
H22 0.692 0.954 -4.232 0.692 0.954 -4.232 0.008 -0.003 0.005 0.000

Sum of the work: 3.202 eV. Energy above the relaxed shape: 3.970 eV

C=C[C@H](O)O/C=C/c1ccc(C(F)(F)F)cc1:

atom x y z x0 y0 z0 Fx Fy Fz work
C1 -4.289 0.886 3.869 -4.256 0.887 3.824 2.914 1.182 -4.493 0.150
C2 -3.301 0.186 3.423 -3.215 0.137 3.478 2.985 -4.409 1.669 0.282
C3 -2.399 0.453 2.289 -2.350 0.423 2.286 3.773 1.350 0.373 0.072
O4 -2.909 1.134 1.291 -2.941 1.274 1.356 -2.261 3.865 -2.456 0.227
O5 -1.963 -0.696 1.717 -2.035 -0.845 1.730 1.053 -4.631 -0.103 0.306
C6 -0.939 -0.840 0.767 -1.012 -0.894 0.838 -2.912 1.668 2.326 0.144
C7 -0.411 0.196 0.131 -0.363 0.134 0.279 -0.302 1.462 3.194 0.184
C8 0.755 0.036 -0.599 0.756 -0.048 -0.651 2.423 -1.399 -5.247 0.196
C9 0.934 0.894 -1.690 1.039 0.962 -1.577 1.185 2.624 1.248 0.222
C10 2.074 0.701 -2.586 2.066 0.824 -2.497 -9.886 15.541 -1.380 0.934
C11 2.846 -0.179 -2.499 2.835 -0.333 -2.505 9.341 -17.406 1.402 1.285
C12 3.998 -0.527 -3.425 3.974 -0.466 -3.467 1.605 3.116 -2.246 0.123
F13 4.380 -1.786 -3.834 4.248 -1.745 -3.749 -1.326 1.452 1.582 0.185
F14 5.113 0.151 -3.110 5.105 0.071 -2.978 1.630 -1.156 2.701 0.218
F15 3.784 0.187 -4.523 3.726 0.155 -4.626 -2.022 -0.531 -2.830 0.213
C16 2.536 -1.414 -1.688 2.583 -1.341 -1.579 -1.707 4.078 1.952 0.215
C17 1.560 -1.206 -0.700 1.559 -1.194 -0.658 -0.030 0.840 -0.625 -0.008
H18 -4.822 0.657 4.619 -4.848 0.648 4.695 -3.771 -1.538 5.332 0.259
H19 -4.460 1.680 3.256 -4.531 1.764 3.254 -1.190 2.621 -1.043 0.153
H20 -2.962 -0.762 3.977 -2.926 -0.729 4.059 -0.583 1.403 -0.750 -0.018
H21 -1.388 1.029 2.554 -1.417 0.910 2.579 -2.060 -0.682 0.264 0.074
H22 -3.791 0.840 1.053 -3.809 0.916 1.147 0.008 -0.196 0.145 -0.001
H23 -0.816 -1.879 0.653 -0.772 -1.923 0.605 0.534 -0.826 -0.514 0.042
H24 -0.617 1.243 0.493 -0.698 1.148 0.448 -0.310 -1.267 -0.771 0.090
H25 0.509 2.021 -1.588 0.433 1.859 -1.580 0.586 -2.992 -0.703 0.217
H26 2.273 1.684 -3.219 2.263 1.608 -3.215 -0.333 -2.424 0.912 0.096
H27 3.209 -2.219 -1.667 3.191 -2.234 -1.575 0.473 -1.021 -0.127 -0.002
H28 1.339 -1.913 0.068 1.396 -1.970 0.077 0.184 -0.724 0.188 0.027

Sum of the work: 5.883 eV. Energy above the relaxed shape: 5.623 eV

Fc1ccc(COC(=S)COC(F)(F)F)cc1:

atom x y z x0 y0 z0 Fx Fy Fz work
F1 -4.116 -0.810 -2.795 -4.140 -0.821 -2.845 -1.136 -0.194 0.135 0.011
C2 -2.979 -0.323 -2.314 -2.973 -0.374 -2.359 -0.349 -0.808 -2.187 0.069
C3 -1.975 -0.223 -3.219 -1.900 -0.240 -3.220 3.677 0.592 -1.203 0.133
C4 -0.707 0.262 -2.719 -0.694 0.222 -2.703 -1.105 -0.798 -1.467 -0.003
C5 -0.572 0.588 -1.395 -0.575 0.551 -1.357 0.111 -0.177 1.099 0.024
C6 0.703 1.101 -0.844 0.719 1.062 -0.812 -0.348 -1.351 1.024 0.040
O7 1.175 0.080 0.203 1.177 0.115 0.179 -2.210 1.267 -2.439 0.049
C8 2.208 0.444 0.820 2.262 0.422 0.861 3.617 -0.060 3.497 0.170
S9 3.245 1.744 0.686 3.230 1.712 0.650 -0.953 -0.701 -0.335 0.024
C10 2.570 -0.636 1.958 2.590 -0.649 1.882 1.938 -1.322 -6.784 0.286
O11 1.490 -1.385 2.261 1.460 -1.412 2.300 -1.663 -0.862 2.784 0.091
C12 0.762 -0.899 3.324 0.734 -0.857 3.281 3.479 5.316 -2.691 0.121
F13 0.298 0.395 3.004 0.307 0.374 2.973 1.140 -0.191 0.105 0.006
F14 -0.259 -1.513 3.432 -0.316 -1.622 3.504 -5.440 -4.914 1.305 0.470
F15 1.409 -0.746 4.462 1.423 -0.742 4.422 0.541 -0.520 0.050 0.002
C16 -1.634 0.386 -0.502 -1.680 0.405 -0.517 -0.766 0.339 -0.348 0.023
C17 -2.858 -0.043 -1.005 -2.888 -0.064 -1.012 -0.005 0.371 2.092 -0.011
H18 -1.965 -0.544 -4.301 -2.012 -0.498 -4.262 -0.688 0.395 1.539 0.055
H19 0.159 0.303 -3.402 0.160 0.327 -3.358 -0.598 0.123 0.438 0.011
H20 1.480 1.166 -1.551 1.481 1.155 -1.585 0.869 0.082 -0.840 0.014
H21 0.582 2.051 -0.356 0.615 2.029 -0.320 0.106 0.232 0.481 0.008
H22 3.177 -0.255 2.670 3.095 -0.191 2.728 1.098 1.529 2.772 0.084
H23 3.339 -1.395 1.397 3.263 -1.366 1.417 -1.804 1.683 1.038 0.103
H24 -1.571 0.619 0.557 -1.589 0.650 0.533 0.281 -0.033 -0.207 -0.001
H25 -3.740 -0.168 -0.389 -3.753 -0.187 -0.378 0.204 -0.001 0.142 -0.001

Sum of the work: 1.780 eV. Energy above the relaxed shape: 1.793 eV